Geometry of C=C[C@@H](CCO)OC/C=C/CC(=O)O, C10H16O4 (computed, isolated molecules, Å, at the energy minimum)

Rotational constants (GHz): 0.831, 0.442, 0.390

30
C=C[C@@H](CCO)OC/C=C/CC(=O)O
H 0.0872 0.5695 2.1058
O 0.4068 -2.2860 -0.0081
C -1.8626 -1.3860 -0.2313
H -1.9091 -1.5896 0.8390
C 1.5832 -0.6771 1.3517
H -2.3689 -2.2083 -0.7427
O -2.1566 0.9525 0.3886
C 0.7373 -1.9126 1.3237
H -2.4809 0.2248 -1.5308
C -0.2789 -1.6109 -2.1490
H 0.2113 0.3415 -2.7617
O 0.3522 2.4407 -0.1232
O 1.8915 3.8932 0.5884
H 1.2708 -2.7685 1.7324
C 0.0124 -0.6813 -3.0563
H 1.4553 4.4179 -0.0953
C -2.5936 -0.0774 -0.4856
H 1.8914 2.3280 2.5944
H 0.0577 -0.9149 -4.1102
H -0.4722 -2.6353 -2.4480
H -0.0100 -0.3244 -0.4965
H -0.1634 -1.7515 1.9236
H 2.5860 -0.7557 0.9440
C -0.4040 -1.3258 -0.6882
C 1.1096 0.5030 1.7478
C 1.2692 2.7043 0.6157
C 1.8693 1.7844 1.6483
H 2.9083 1.6117 1.3631
H -1.3420 1.3401 0.0531
H -3.6573 -0.2061 -0.2929